# Reaction thermochemistry (computed, gas phase, 298.15 K, machine-learned potential, ±3 kJ/mol)

reaction: type; heat of reaction (kJ/mol); ΔG (kJ/mol); log10 K
CC(=O)OCC(=O)N(C)CO + C -> CC(=O)N(C)CO + COC(C)=O: exchange of groups with methane; 12; -2; 0.4
CC(CCl)C(=O)OO + C -> CC(=O)OO + CCCCl: exchange of groups with methane; 9; -3; 0.5
COC(=O)CCc1cccc(C(N)=O)c1 + ClCl -> COC(=O)CCc1ccc(Cl)c(C(N)=O)c1 + Cl: chlorination of the aromatic ring; -111; -108; 18.9
COC1CC(N)CCC1=O + [H][H] -> COC1CC(N)CCC1O: hydrogenation of the C=O bond; -74; -36; 6.3